# Calculated electron affinities of radicals (isolated molecules, 298.15 K, from a machine-learned potential, ±1.8 kJ/mol)

radical: anion, electron affinity (kJ/mol)
- [NH]Cc1nn[nH]n1: [NH-]Cc1nn[nH]n1, 108.1
- NCC1=N[N]N=N1: NCc1nn[n-]n1, 390.0